**Calculated enthalpies of isomers (isolated molecules, 298.15 K, machine-learned potential, ±0.9 kJ/mol)**

**C8H8N2O2**

isomer: enthalpy above the lowest of these (kJ/mol)
C#CC/C=N/OC(=O)CCC#N: 0.0
C#CC/C=N\OC(=O)CCC#N: 2.6

**C8H13NO**

CC(C)[C@@H]1CO[C@H](C#N)C1: 1.5
CC(C)[C@@H]1CO[C@@H](C#N)C1: 0.0